**Tautomeric equilibria, computed (isolated molecules, 298.15 K, ±0.6 kcal/mol)**

| tautomer A | tautomer B | ΔH (A to B) (kcal/mol) | ΔG (A to B) (kcal/mol) |
| --- | --- | --- | --- |
| NC(N)C(=O)NCBr | NC(N)C(O)=NCBr | 14.5 | 14.7 |
| NC(N)C(=O)NCBr | NC(N)=C(O)NCBr | 19.8 | 20.1 |
| NC(N)C(=O)NCBr | N=C(N)C(O)NCBr | 9.7 | 9.9 |
| NC(=O)Cc1cccc(ON=O)c1 | N=C(O)Cc1cccc(ON=O)c1 | 11.1 | 11.5 |
| NC(=O)Cc1cccc(ON=O)c1 | NC(O)=Cc1cccc(ON=O)c1 | 19.7 | 20.2 |
| CC(CCO)C(=O)NCCc1ccccc1 | CC(CCO)=C(O)NCCc1ccccc1 | 26.6 | 26.2 |
| CC(CCO)C(=O)NCCc1ccccc1 | CC(CCO)C(O)=NCCc1ccccc1 | 16.6 | 16.3 |